# Vibrations (calculated, isolated molecules, harmonic)

## NC/C=C\C=C=O, C5H7NO

Vibrational wavenumbers, cm⁻¹: 36, 82, 138, 233, 266, 282, 480, 515, 560, 616, 642, 750, 859, 905, 978, 989, 1078, 1098, 1140, 1196, 1282, 1336, 1364, 1390, 1468, 1501, 1665, 1687, 2182, 3055, 3099, 3151, 3174, 3216, 3493, 3577
Zero-point energy: 70.7 kcal/mol
Entropy at 298.15 K (vibrations below 60 cm^-1 counted as 60): 366.1 J/(mol K)
Rotational constants (GHz): 9.582, 1.004, 0.954

## C#C/C=C(/C=C)C1CC1, C9H10

Vibrational wavenumbers, cm⁻¹: 66, 104, 130, 190, 201, 243, 293, 401, 439, 459, 535, 616, 620, 644, 703, 744, 808, 829, 874, 931, 935, 948, 1015, 1027, 1041, 1061, 1086, 1117, 1129, 1202, 1213, 1231, 1324, 1345, 1444, 1452, 1475, 1518, 1629, 1668, 2149, 3143, 3146, 3150, 3158, 3159, 3162, 3232, 3251, 3252, 3462
Zero-point energy: 98.6 kcal/mol
Entropy at 298.15 K (vibrations below 60 cm^-1 counted as 60): 393.5 J/(mol K)
Rotational constants (GHz): 2.558, 1.277, 0.888

## C#C/C=C(\C=C)C1CC1, C9H10

Vibrational wavenumbers, cm⁻¹: 70, 109, 127, 154, 193, 252, 298, 407, 461, 468, 516, 594, 613, 653, 744, 765, 805, 834, 866, 904, 934, 939, 1006, 1026, 1054, 1056, 1086, 1122, 1138, 1204, 1217, 1252, 1316, 1347, 1422, 1461, 1472, 1516, 1624, 1672, 2151, 3144, 3149, 3154, 3155, 3176, 3184, 3232, 3245, 3248, 3462
Zero-point energy: 98.6 kcal/mol
Entropy at 298.15 K (vibrations below 60 cm^-1 counted as 60): 394.8 J/(mol K)
Rotational constants (GHz): 2.516, 1.151, 0.833

## CN(c1ccccc1)c1cccc(C#Cc2ccccc2)n1, C20H16N2

Vibrational wavenumbers, cm⁻¹: 15, 18, 25, 43, 51, 83, 104, 121, 139, 165, 209, 229, 242, 282, 324, 331, 392, 397, 407, 417, 457, 480, 495, 536, 550, 555, 594, 619, 628, 631, 675, 688, 701, 712, 743, 762, 768, 782, 811, 849, 854, 857, 886, 930, 934, 978, 988, 989, 998, 999, 1004, 1006, 1016, 1019, 1046, 1049, 1092, 1097, 1099, 1116, 1146, 1165, 1173, 1173, 1177, 1189, 1193, 1199, 1296, 1307, 1308, 1324, 1341, 1350, 1352, 1396, 1446, 1462, 1477, 1485, 1487, 1499, 1520, 1531, 1540, 1609, 1619, 1630, 1632, 1649, 1651, 2281, 3032, 3116, 3158, 3181, 3184, 3185, 3191, 3191, 3194, 3200, 3200, 3206, 3210, 3212, 3216, 3222
Zero-point energy: 190.8 kcal/mol
Entropy at 298.15 K (vibrations below 60 cm^-1 counted as 60): 586.2 J/(mol K)
Rotational constants (GHz): 0.918, 0.093, 0.087

## C#CCOC(=O)[C@@H](O)Br, C5H5BrO3

Vibrational wavenumbers, cm⁻¹: 40, 54, 84, 132, 219, 242, 289, 298, 349, 425, 500, 550, 624, 649, 695, 729, 788, 908, 951, 1024, 1054, 1130, 1215, 1264, 1310, 1339, 1408, 1473, 1488, 1802, 2187, 3093, 3154, 3172, 3463, 3722
Zero-point energy: 59.8 kcal/mol
Entropy at 298.15 K (vibrations below 60 cm^-1 counted as 60): 418.1 J/(mol K)
Rotational constants (GHz): 2.695, 0.542, 0.483

## C=C(CO/C=C\P(C)C)[N+](=O)[O-], C7H12NO3P

Vibrational wavenumbers, cm⁻¹: 34, 38, 54, 60, 93, 119, 188, 206, 208, 212, 255, 274, 322, 360, 381, 422, 481, 534, 640, 644, 686, 700, 730, 740, 752, 832, 837, 881, 895, 923, 927, 937, 971, 980, 990, 1068, 1143, 1209, 1228, 1313, 1318, 1329, 1376, 1383, 1411, 1429, 1466, 1470, 1478, 1484, 1492, 1588, 1662, 1717, 3030, 3033, 3050, 3119, 3120, 3124, 3129, 3140, 3144, 3166, 3181, 3275
Zero-point energy: 117.8 kcal/mol
Entropy at 298.15 K (vibrations below 60 cm^-1 counted as 60): 498.3 J/(mol K)
Rotational constants (GHz): 2.143, 0.327, 0.310